**Computed bond dissociation enthalpy by substituent (gas phase, 298.15 K, ±0.6 kcal/mol)**

{"substituent": "aminomethyl", "molecule": "NCNS(=O)(=O)c1cccc(CN)c1", "product": "[CH2]N + [NH]S(=O)(=O)c1cccc(CN)c1", "bond_dissociation_enthalpy_kcal_per_mol": 85.0}
{"substituent": "methoxycarbonyl", "molecule": "COC(=O)c1cccc(S(=O)(=O)NCN)c1", "product": "COC(=O)c1cccc(S([NH])(=O)=O)c1 + [CH2]N", "bond_dissociation_enthalpy_kcal_per_mol": 84.8}
{"substituent": "acetamido", "molecule": "CC(=O)Nc1cccc(S(=O)(=O)NCN)c1", "product": "CC(=O)Nc1cccc(S([NH])(=O)=O)c1 + [CH2]N", "bond_dissociation_enthalpy_kcal_per_mol": 84.7}
{"substituent": "acetoxy", "molecule": "CC(=O)Oc1cccc(S(=O)(=O)NCN)c1", "product": "CC(=O)Oc1cccc(S([NH])(=O)=O)c1 + [CH2]N", "bond_dissociation_enthalpy_kcal_per_mol": 86.3}
{"substituent": "hydroxymethyl", "molecule": "NCNS(=O)(=O)c1cccc(CO)c1", "product": "[CH2]N + [NH]S(=O)(=O)c1cccc(CO)c1", "bond_dissociation_enthalpy_kcal_per_mol": 84.3}